Calculated electron affinities of radicals (isolated molecules, 298.15 K, ±0.019 eV):

| radical | anion | electron affinity (eV) |
| --- | --- | --- |
| C#CCN[CH]C#N | C#CCN[CH-]C#N | 1.220 |
| C#CC[N]CC#N | C#CC[N-]CC#N | 1.861 |
| [C]#CCNCC#N | [C-]#CCNCC#N | 3.463 |